## Conformers, calculated (gas phase, atoms numbered as in the SMILES, hydrogens last, from a machine-learned potential, ±0.1 kcal/mol)

### C#CC(=O)CCC(=O)Cc1ccccc1

conformer,shape,relative energy (kcal/mol)
1,C2-C3-C5-C6 -180°; C3-C5-C6-C7 -66°; C5-C6-C7-O8 -30°; C6-C7-C9-C10 52°; C7-C9-C10-C11 72°,0.00
2,C2-C3-C5-C6 179°; C3-C5-C6-C7 -67°; C5-C6-C7-O8 -27°; C6-C7-C9-C10 54°; C7-C9-C10-C11 -108°,0.01
3,C2-C3-C5-C6 173°; C3-C5-C6-C7 -68°; C5-C6-C7-O8 -11°; C6-C7-C9-C10 -60°; C7-C9-C10-C11 122°,0.42
4,C2-C3-C5-C6 172°; C3-C5-C6-C7 -68°; C5-C6-C7-O8 -8°; C6-C7-C9-C10 -57°; C7-C9-C10-C11 -51°,0.43

### C#CC(=O)CCC(=O)OC(C)=O

conformer,shape,relative energy (kcal/mol)
1,C2-C3-C5-C6 -178°; C3-C5-C6-C7 -62°; C5-C6-C7-O8 -29°; C6-C7-O9-C10 -166°; C7-O9-C10-C11 42°,0.00
2,C2-C3-C5-C6 176°; C3-C5-C6-C7 56°; C5-C6-C7-O8 -152°; C6-C7-O9-C10 -166°; C7-O9-C10-C11 36°,0.61
3,C2-C3-C5-C6 179°; C3-C5-C6-C7 -66°; C5-C6-C7-O8 -25°; C6-C7-O9-C10 34°; C7-O9-C10-C11 -169°,0.81
4,C2-C3-C5-C6 -175°; C3-C5-C6-C7 69°; C5-C6-C7-O8 11°; C6-C7-O9-C10 -171°; C7-O9-C10-C11 36°,1.50

### C#CC(=O)CCC(=O)c1ccc(Cl)cc1

conformer,shape,relative energy (kcal/mol)
1,C2-C3-C5-C6 -169°; C3-C5-C6-C7 69°; C5-C6-C7-O8 6°; C6-C7-C9-C10 178°,0.00
2,C2-C3-C5-C6 179°; C3-C5-C6-C7 180°; C5-C6-C7-O8 0°; C6-C7-C9-C10 179°,0.39
3,C2-C3-C5-C6 -179°; C3-C5-C6-C7 -69°; C5-C6-C7-O8 -41°; C6-C7-C9-C10 -27°,0.87

### C#CC(=O)CCC(=O)c1ccc(OC)cc1

conformer,shape,relative energy (kcal/mol)
1,C2-C3-C5-C6 -166°; C3-C5-C6-C7 70°; C5-C6-C7-O8 4°; C6-C7-C9-C10 -2°; C11-C12-O13-C14 179°,0.00
2,C2-C3-C5-C6 165°; C3-C5-C6-C7 -70°; C5-C6-C7-O8 -4°; C6-C7-C9-C10 -180°; C11-C12-O13-C14 179°,0.03
3,C2-C3-C5-C6 180°; C3-C5-C6-C7 179°; C5-C6-C7-O8 1°; C6-C7-C9-C10 180°; C11-C12-O13-C14 180°,0.26
4,C2-C3-C5-C6 -180°; C3-C5-C6-C7 179°; C5-C6-C7-O8 0°; C6-C7-C9-C10 180°; C11-C12-O13-C14 0°,0.32